## Conformers (calculated, gas phase, atoms numbered as in the SMILES, hydrogens last, ±0.1 kcal/mol)

### CC#C/C(O)=C/C(=O)C[S@](C)=O

conformer: shape | relative energy (kcal/mol)
1: C3-C4-O5-H16 -179°; C4-C6-C7-O8 -1°; C6-C7-C9-S10 70°; C7-C9-S10-C11 47°; hydrogen bond O5-H···O8 1.66 Å | 0.00
2: C3-C4-O5-H16 -180°; C4-C6-C7-O8 0°; C6-C7-C9-S10 -83°; C7-C9-S10-C11 -72°; hydrogen bond O5-H···O8 1.65 Å | 0.81
3: C3-C4-O5-H16 180°; C4-C6-C7-O8 0°; C6-C7-C9-S10 -87°; C7-C9-S10-C11 -75°; hydrogen bond O5-H···O8 1.65 Å | 0.84
4: C3-C4-O5-H16 -180°; C4-C6-C7-O8 0°; C6-C7-C9-S10 -94°; C7-C9-S10-C11 -78°; hydrogen bond O5-H···O8 1.65 Å | 0.87
5: C3-C4-O5-H16 179°; C4-C6-C7-O8 0°; C6-C7-C9-S10 -64°; C7-C9-S10-C11 -172°; hydrogen bond O5-H···O8 1.66 Å | 1.26

### ClC[C@H]1CC[C@H]1CCl

1: Cl1-C2-C3-C4 -173°; C5-C6-C7-Cl8 -73° | 0.00
2: Cl1-C2-C3-C4 68°; C5-C6-C7-Cl8 -73° | 0.81
3: Cl1-C2-C3-C4 75°; C5-C6-C7-Cl8 46° | 1.59
4: Cl1-C2-C3-C4 -42°; C5-C6-C7-Cl8 177° | 1.63
5: Cl1-C2-C3-C4 -47°; C5-C6-C7-Cl8 28° | 5.40

18
ClC[C@H]1CC[C@H]1CCl conformer 1, 0.00 kcal/mol
Cl 0.2260 2.2692 2.0818
C -0.7970 0.9194 1.4993
C 0.0497 -0.1888 0.9349
C -0.6705 -1.3663 0.2380
C 0.4915 -1.4076 -0.7806
C 0.8714 0.0336 -0.3668
C 0.2749 1.0802 -1.2770
Cl 1.1187 1.0864 -2.8545
H -1.4727 1.3399 0.7587
H -1.3787 0.5780 2.3516
H 0.7166 -0.5636 1.7114
H -0.8609 -2.2561 0.8322
H -1.6039 -1.0469 -0.2259
H 1.2569 -2.1223 -0.4865
H 0.2443 -1.5600 -1.8287
H 1.9297 0.2411 -0.2260
H -0.7724 0.8836 -1.4968
H 0.3764 2.0803 -0.8650

18
ClC[C@H]1CC[C@H]1CCl conformer 2, 0.81 kcal/mol
Cl -0.3167 0.5085 3.3121
C 0.1154 -0.4441 1.8605
C -0.6578 0.0471 0.6660
C -0.3513 1.4436 0.0899
C -0.5527 0.8548 -1.3255
C -0.3509 -0.5607 -0.7378
C 1.0688 -1.0562 -0.8792
Cl 1.4124 -1.4924 -2.5794
H -0.1074 -1.4830 2.0918
H 1.1883 -0.3274 1.7314
H -1.7250 -0.0471 0.8672
H -0.9950 2.2617 0.3991
H 0.6858 1.7276 0.2691
H -1.5700 0.9969 -1.6827
H 0.1436 1.1541 -2.1058
H -1.0357 -1.3354 -1.0782
H 1.7971 -0.2958 -0.6069
H 1.2510 -1.9523 -0.2915

18
ClC[C@H]1CC[C@H]1CCl conformer 3, 1.59 kcal/mol
Cl -0.4933 -1.6323 -2.8232
C -0.8644 -0.8561 -1.2499
C 0.3968 -0.7660 -0.4233
C 1.3483 0.3540 -0.9105
C 0.7650 1.2850 0.1775
C 0.2738 0.0242 0.9127
C -0.9692 0.0303 1.7709
Cl -2.3791 0.8437 1.0218
H -1.2820 0.1190 -1.4786
H -1.6306 -1.4649 -0.7786
H 0.8273 -1.7622 -0.3305
H 2.3898 0.1078 -0.7149
H 1.2416 0.6579 -1.9492
H -0.0724 1.8687 -0.2008
H 1.4480 1.9433 0.7089
H 1.0768 -0.3360 1.5622
H -1.2906 -0.9815 2.0065
H -0.7856 0.5651 2.6990

18
ClC[C@H]1CC[C@H]1CCl conformer 4, 1.63 kcal/mol
Cl -1.6090 1.1937 1.8027
C -1.8155 0.7454 0.0796
C -0.5220 0.4238 -0.6370
C 0.7406 1.2793 -0.4111
C 1.5884 0.0068 -0.6231
C 0.3225 -0.8555 -0.3692
C 0.3135 -1.4268 1.0270
Cl -1.1902 -2.3443 1.3519
H -2.2939 1.6046 -0.3831
H -2.4974 -0.0995 0.0665
H -0.7668 0.4246 -1.7023
H 0.9039 2.1166 -1.0848
H 0.7957 1.6322 0.6166
H 2.4266 -0.1500 0.0536
H 1.9389 -0.0924 -1.6482
H 0.1526 -1.6646 -1.0780
H 1.1300 -2.1343 1.1465
H 0.3821 -0.6596 1.7925

### ClC[C@H]1CC[C@@H]1CCl

1: Cl1-C2-C3-C4 -174°; C5-C6-C7-Cl8 66° | 0.00
2: Cl1-C2-C3-C4 -170°; C5-C6-C7-Cl8 -53° | 0.09
3: Cl1-C2-C3-C4 69°; C5-C6-C7-Cl8 69° | 0.74
4: Cl1-C2-C3-C4 -54°; C5-C6-C7-Cl8 68° | 0.91
5: Cl1-C2-C3-C4 -168°; C5-C6-C7-Cl8 -51° | 1.10

18
ClC[C@H]1CC[C@@H]1CCl conformer 1, 0.00 kcal/mol
Cl 2.8980 -0.7827 0.5591
C 1.6463 -1.0288 -0.6997
C 0.5684 0.0123 -0.5917
C -0.6694 -0.1395 -1.5065
C -1.5380 0.3576 -0.3299
C -0.3898 -0.0327 0.6230
C -0.0846 0.8558 1.7964
Cl -1.4522 0.8473 2.9536
H 1.2460 -2.0278 -0.5447
H 2.1566 -0.9901 -1.6587
H 0.9992 1.0102 -0.6950
H -0.8640 -1.1897 -1.7256
H -0.6834 0.4279 -2.4334
H -2.5064 -0.1080 -0.1726
H -1.6616 1.4403 -0.3578
H -0.5092 -1.0657 0.9578
H 0.0497 1.8892 1.4849
H 0.7944 0.5243 2.3408

18
ClC[C@H]1CC[C@@H]1CCl conformer 2, 0.09 kcal/mol
Cl -2.4758 -1.7129 0.2728
C -0.7768 -1.6886 0.8440
C -0.1769 -0.3189 0.6957
C 1.3485 -0.1941 0.9263
C 1.4020 0.7949 -0.2591
C 0.0403 0.2395 -0.7270
C -0.9826 1.1567 -1.3517
Cl -1.3377 2.5845 -0.3305
H -0.7920 -2.0163 1.8803
H -0.2420 -2.4215 0.2438
H -0.7205 0.4052 1.3029
H 1.6808 0.1592 1.8990
H 1.8584 -1.1288 0.6907
H 1.3013 1.8237 0.0813
H 2.2397 0.7194 -0.9477
H 0.1912 -0.5937 -1.4209
H -1.9293 0.6450 -1.4973
H -0.6287 1.5467 -2.3027

18
ClC[C@H]1CC[C@@H]1CCl conformer 3, 0.74 kcal/mol
Cl 0.2879 0.4054 -3.4184
C 0.8376 0.6624 -1.7350
C -0.1649 0.1162 -0.7575
C -0.3636 -1.4101 -0.6628
C -0.4671 -1.2580 0.8715
C 0.2379 0.1074 0.7411
C -0.2404 1.2556 1.5848
Cl 0.1363 0.9748 3.3109
H 0.9846 1.7331 -1.6156
H 1.7954 0.1558 -1.6411
H -1.1258 0.6188 -0.8866
H 0.5476 -1.9344 -0.9515
H -1.2061 -1.8414 -1.1957
H -1.5006 -1.1268 1.1930
H 0.0065 -2.0107 1.4950
H 1.3189 -0.0090 0.8422
H -1.3201 1.3675 1.5164
H 0.2358 2.1935 1.3092

18
ClC[C@H]1CC[C@@H]1CCl conformer 4, 0.91 kcal/mol
Cl 0.7987 -2.8109 -0.4376
C 0.2536 -1.4537 -1.4687
C -0.3341 -0.3159 -0.6701
C -1.4874 -0.5619 0.3244
C -0.8691 0.5236 1.2339
C 0.4667 0.3233 0.4893
C 1.3052 1.5281 0.1661
Cl 1.9659 2.2566 1.6612
H 1.1262 -1.1332 -2.0330
H -0.4788 -1.8694 -2.1560
H -0.6230 0.4625 -1.3840
H -2.5019 -0.4105 -0.0364
H -1.4033 -1.5496 0.7741
H -0.8746 0.3566 2.3069
H -1.2850 1.5092 1.0222
H 1.0691 -0.4362 0.9882
H 2.1575 1.2791 -0.4620
H 0.7141 2.3022 -0.3185